# Computed enthalpies of isomers (gas phase, 298.15 K)

## C10H15N5OS (±0.3 kcal/mol)

isomer: enthalpy above the lowest of these (kcal/mol)
O=C([C@@H]1CCS[C@@H]2CCNC[C@H]21)n1ncnn1: 0.0
O=C([C@@H]1CCS[C@H]2CCNC[C@H]21)n1ncnn1: 0.4
O=C([C@@H]1CCS[C@H]2CCNC[C@@H]21)n1ncnn1: 1.4
O=C([C@@H]1CCS[C@@H]2CCNC[C@@H]21)n1ncnn1: 6.7

## C7H9F2N (±0.2 kcal/mol)

C=C(C)/N=C/C=C/C(F)F: 0.0
C=C(C)/N=C/C=C\C(F)F: 2.4
C=C(C)/N=C\C=C\C(F)F: 2.8
C=C(C)/N=C\C=C/C(F)F: 5.4

## C7H10O (±0.4 kcal/mol)

C=C[C@@H]1C[C@@H]1[C@@H]1CO1: 0.0
C#C[C@@H]1C[C@@H]1CCO: 0.8

## C9H12N5P (±0.7 kcal/mol)

CNc1c(P(C)C)ncc2nncnc12: 0.0
CP(C)c1ccc(NN)c2cnnnc12: 26.7

## C10H17N5 (±0.2 kcal/mol)

C1C[C@@H]2CCC[C@H](Nc3nnn[nH]3)[C@H]2C1: 0.0
C1C[C@@H]2CCC[C@@H](Nc3nnn[nH]3)[C@@H]2C1: 0.5
C1C[C@@H]2CCC[C@H](Nc3nnn[nH]3)[C@@H]2C1: 0.7
C1C[C@@H]2CCC[C@@H](Nc3nnn[nH]3)[C@H]2C1: 1.5

## C6H6F3NO (±0.2 kcal/mol)

C#CC[C@@H]1N[C@H]1OC(F)(F)F: 0.0
C#CC[C@@H]1N[C@@H]1OC(F)(F)F: 0.9

## C12H23NO2Si (±0.3 kcal/mol)

C[Si](C)(C[N+](=O)[O-])[C@@H]1CC[C@H]2CCC[C@@H]2C1: 0.0
C[Si](C)(C[N+](=O)[O-])[C@@H]1CC[C@@H]2CCC[C@@H]2C1: 0.4
C[Si](C)(C[N+](=O)[O-])[C@@H]1CC[C@H]2CCC[C@H]2C1: 0.6
C[Si](C)(C[N+](=O)[O-])[C@@H]1CC[C@@H]2CCC[C@H]2C1: 5.8

## C12H12N4O3 (±0.3 kcal/mol)

COc1[nH]nc(C(=O)O)c1/C=N/c1ccc(C)nc1: 0.0
COc1[nH]nc(C(=O)O)c1/C=N\c1ccc(C)nc1: 4.4